Electron affinities of radicals (computed, gas phase, 298.15 K, ±0.02 eV):

radical	anion	electron affinity (eV)
C=CC1CC1B([O])O	C=CC1CC1B([O-])O	3.225
C=CC1C[C]1C#N	C=CC1C[C-]1C#N	1.933